## Conformers, computed (isolated molecules, atoms numbered as in the SMILES, hydrogens last, machine-learned potential, ±0.4 kJ/mol)

### C1CC[C@H]2CSN[C@H]2COC1

conformer	shape	relative energy (kJ/mol)
1	differs in other angles	0.00
2	differs in other angles	16.19
3	differs in other angles	20.04
4	differs in other angles	30.15

### C1CC[C@H]2CSS[C@H]2NC1

conformer	shape	relative energy (kJ/mol)
1	differs in other angles	0.00
2	differs in other angles	5.92
3	differs in other angles	11.33
4	differs in other angles	18.26
5	differs in other angles	19.77

### C1CC[C@H]2CSSCC[C@@H]2C1

conformer	shape	relative energy (kJ/mol)
1	C5 on C4 equatorial; C9 on C10 equatorial	0.00
2	C5 on C4 equatorial; C9 on C10 equatorial	6.55
3	C5 on C4 equatorial; C9 on C10 equatorial	17.93
4	differs in other angles	21.10

### C1CC[C@H]2Cc3[nH]nnc3C[C@@H]2C1

conformer	shape	relative energy (kJ/mol)
1	C5 on C4 equatorial; C11 on C12 equatorial	0.00
2	differs in other angles	24.92
3	differs in other angles	32.47

### C1CC[C@@H]2Cc3[nH]nnc3C[C@@H]2C1

conformer	shape	relative energy (kJ/mol)
1	C5 on C4 equatorial; C11 on C12 axial	0.00
2	C5 on C4 axial; C11 on C12 equatorial	0.53
3	differs in other angles	22.44
4	differs in other angles	22.77

### C1CC[C@H]2Cc3nnsc3C[C@H]2CC1

conformer	shape	relative energy (kJ/mol)
1	differs in other angles	0.00
2	differs in other angles	2.36
3	differs in other angles	20.13